Bonds broken and formed (calculated, isolated molecules, 298.15 K, bond dissociation enthalpies in kcal/mol, from a machine-learned potential, ±0.5 kcal/mol):

CC(O)CCC(C)(C)C + CCl → CC + CC(C)(C)CCC(O)Cl: ΔH -4.3 kcal/mol
  broken: C-C in CC(O)CCC(C)(C)C 87.2, C-Cl in CCl 83.6
  formed: C-C in CC 90.0, C-Cl in CC(C)(C)CCC(O)Cl 85.1

NC(=O)C1CCCOC1 + S → NC(=O)C1CCC(S)OC1 + [H][H]: ΔH 10.8 kcal/mol
  broken: C-H in NC(=O)C1CCCOC1 96.9, S-H in S 90.9
  formed: C-S in NC(=O)C1CCC(S)OC1 72.9, H-H in [H][H] 104.1

COCCC=NO + O → OCC=NO + COC: ΔH 15.6 kcal/mol
  broken: C-C in COCCC=NO 72.4, O-H in O 118.6
  formed: C-O in OCC=NO 79.3, C-H in COC 96.1

COCC=NOC(C)=O + N → CC(N)=O + COCC=NO: ΔH -2.1 kcal/mol
  broken: C-O in COCC=NOC(C)=O 73.2, N-H in N 107.2
  formed: C-N in CC(N)=O 98.0, O-H in COCC=NO 84.5